## Geometry (computed, gas phase, Å, at the energy minimum)

### COC[N@@]1C[C@H]1CC(C)=O, C7H13NO2

Rotational constants (GHz): 1.571, 1.240, 0.873

23
C7H13NO2
C 0.8743 -1.6737 1.7425
C -1.0398 0.2547 -1.5757
H -1.0266 0.6610 -2.5787
C 1.0489 2.3494 0.9481
H -1.1638 0.9440 0.4681
H 2.0713 2.7102 0.8956
H 0.3595 3.1799 1.0978
C -1.9642 -0.8841 -1.2949
H 1.9064 -1.3748 1.5354
C -0.7633 1.2647 -0.4916
O 1.5500 1.2333 -1.0947
H -1.2669 2.2033 -0.7457
H 0.8225 -2.7665 1.7526
H -2.6323 -1.2537 -2.0600
H -2.3179 -0.9642 -0.2747
H 1.3306 -1.3031 -0.7628
H 0.5794 -1.2954 2.7174
C 0.3099 -1.6047 -0.5145
C 0.7032 1.5825 -0.3017
H 0.9409 1.6797 1.8028
H 0.2412 -2.6978 -0.5165
N -0.5513 -1.1133 -1.5382
O -0.0120 -1.1310 0.7895

### COC[N@@]1C[C@@H]1O, C4H9NO2

Rotational constants (GHz): 6.960, 1.411, 1.374

16
C4H9NO2
H 1.6263 1.4927 1.9777
C -0.6276 -0.8275 -1.5170
H -0.6039 0.8795 1.3904
C -0.7959 -1.5429 -0.2293
H 0.3813 -0.6012 -1.8323
H 0.0966 -1.8258 0.3092
H -2.6481 -1.9583 -0.1789
O 1.0713 0.4523 0.2730
C 1.8817 1.4085 0.9174
H 2.9111 1.0772 0.8230
H -0.4425 1.7826 -0.1387
N -1.1342 -0.1509 -0.3090
H 1.7762 2.3932 0.4523
O -1.8332 -2.4292 0.0147
H -1.3655 -0.9602 -2.2952
C -0.2937 0.8100 0.3424

### COC[N@@]1C[C@H]1O, C4H9NO2

Rotational constants (GHz): 4.925, 1.946, 1.666

16
C4H9NO2
H -0.7977 -0.8676 1.3016
N -1.3761 0.3295 -0.2659
H 1.6197 0.6262 2.2646
O -0.2220 -1.3705 -1.6431
O 0.8740 -0.0148 0.4438
H 0.2055 1.2839 -1.4388
H 1.4620 -1.1362 2.0877
C 1.7106 -0.2088 1.5654
H -0.6008 0.8872 1.5567
H -1.5059 1.8067 -1.8499
C -0.4989 0.0745 0.8319
H -2.1027 -0.7097 -1.9899
C -1.1890 -0.3915 -1.5103
H 2.7320 -0.2633 1.2022
C -0.8503 1.0514 -1.4403
H 0.5397 -1.0968 -1.1157

### COC[N@@]1C[C@H]1c1ccco1, C8H11NO2

Rotational constants (GHz): 2.451, 0.626, 0.582

22
C8H11NO2
C -1.0535 -1.0094 0.6311
C 2.3802 2.5626 -0.6192
H 2.9205 3.1318 -1.3694
C -1.3147 1.3112 -0.3831
H 1.7482 0.2493 0.3016
C 1.0484 0.6461 -0.4422
H 3.0920 2.1357 0.0934
H 0.6841 -0.1709 -1.0703
N -0.0201 1.3139 0.2844
C -1.5823 -1.8672 -0.2793
C -0.4291 -3.0197 1.2341
C -1.1725 -3.1815 0.1139
H -1.4028 -4.1138 -0.3696
O -0.3432 -1.7052 1.5681
H 0.0832 -3.7038 1.8842
H -1.8960 2.2160 -0.2877
C -1.0948 0.4497 0.8034
H -2.1936 -1.5957 -1.1214
H -1.3672 0.8186 -1.3470
H 1.6923 3.2145 -0.0825
O 1.6877 1.5359 -1.3063
H -1.4668 0.7816 1.7640

### CO[N@@]1C[C@H]1C1CC1, C6H11NO

Rotational constants (GHz): 3.324, 1.586, 1.199

19
C6H11NO
H -0.4317 1.7549 1.3381
H -1.0464 -1.0782 0.1579
C -1.3950 0.5912 -1.2476
C -1.1263 -0.6729 -2.0146
H -2.3917 0.7547 -0.8681
N 1.4738 0.1033 0.8335
H -0.4283 -0.6203 -2.8370
H -0.8714 1.4838 -1.5583
C -0.5751 -0.5057 -0.6255
C 0.0665 1.2885 2.1908
H -1.9396 -1.3680 -2.1529
C 0.8867 -0.3042 -0.4776
O 0.4934 -0.0215 1.8745
H -0.6376 1.1827 3.0123
H 2.7433 -1.4457 0.0386
H 1.3572 0.2275 -1.2966
C 1.7174 -1.2426 0.3065
H 1.1928 -2.0315 0.8272
H 0.9120 1.9041 2.4985

### CO[N@@]1C[C@@H]1NC(C)=O, C5H10N2O2

Rotational constants (GHz): 3.744, 0.784, 0.738

19
C5H10N2O2
H -1.1883 -0.3758 2.2448
C 1.1478 2.9035 0.4679
C -0.5968 0.3097 0.2123
H -1.9898 1.1799 1.6606
H 0.9418 -1.0979 0.2001
C 0.2633 -2.9529 -1.4645
H 1.2424 2.4893 -0.5387
H 2.0327 2.6497 1.0513
N 0.0433 -0.8916 -0.1982
N 0.1307 1.0149 1.2706
O -0.0223 2.4282 1.1043
C -0.5443 -1.7362 -1.0889
H -0.3991 -3.8135 -1.4827
C -1.1963 0.4549 1.5561
H 1.0907 -3.1412 -0.7839
H 0.6573 -2.8111 -2.4691
O -1.6401 -1.5026 -1.5650
H -1.0082 0.9105 -0.5844
H 1.0352 3.9820 0.4074